Deprotonation enthalpies, computed (gas phase, 298.15 K, from a machine-learned potential, ±2 kJ/mol):

Sc1cccc(NCC2CC2)c1

ion formed: atom | deprotonation enthalpy (kJ/mol)
[S-]c1cccc(NCC2CC2)c1: S | 1429.6
Sc1cccc([N-]CC2CC2)c1: N | 1497.7

Sc1cccc(NCc2ccccc2)c1

[S-]c1cccc(NCc2ccccc2)c1: S | 1424.0
Sc1cccc([N-]Cc2ccccc2)c1: N | 1490.0